# Vibrations, computed (isolated molecules, harmonic)

## CC[P@@](c1c(OC(F)(F)F)nnn1P(C)C)[C@@H](F)C(=O)[Si](C)(C)C, C12H21F4N3O2P2Si

Harmonic vibrations (cm^-1): 19, 28, 34, 40, 44, 52, 65, 69, 82, 98, 101, 112, 122, 134, 135, 142, 159, 163, 168, 178, 185, 191, 200, 205, 207, 210, 215, 226, 234, 265, 277, 297, 312, 347, 353, 359, 383, 430, 463, 477, 522, 535, 554, 568, 609, 628, 650, 687, 688, 690, 698, 703, 711, 713, 729, 732, 752, 770, 774, 801, 812, 843, 871, 873, 875, 887, 916, 932, 984, 996, 1023, 1039, 1054, 1067, 1110, 1139, 1161, 1178, 1243, 1255, 1265, 1273, 1283, 1287, 1288, 1292, 1294, 1302, 1316, 1330, 1334, 1420, 1424, 1453, 1454, 1458, 1461, 1466, 1467, 1468, 1471, 1473, 1478, 1488, 1507, 1511, 1576, 1682, 3029, 3031, 3032, 3036, 3038, 3042, 3054, 3071, 3108, 3110, 3111, 3114, 3122, 3123, 3126, 3126, 3128, 3128, 3128, 3142, 3152
Zero-point energy: 9.052 eV
Entropy at 298.15 K (vibrations below 60 cm^-1 counted as 60): 799.9 J/(mol K)
Rotational constants (GHz): 0.293, 0.132, 0.110

## O=C(CC(=O)OCS)OO, C4H6O5S

Harmonic vibrations (cm^-1): 11, 40, 68, 112, 125, 213, 270, 304, 340, 371, 412, 442, 467, 589, 639, 695, 733, 804, 831, 876, 893, 978, 994, 1024, 1087, 1160, 1261, 1280, 1304, 1366, 1380, 1460, 1470, 1503, 1801, 1810, 2715, 3091, 3113, 3156, 3186, 3521
Zero-point energy: 2.969 eV
Entropy at 298.15 K (vibrations below 60 cm^-1 counted as 60): 434.0 J/(mol K)
Rotational constants (GHz): 2.653, 0.502, 0.470